Calculated conformers of NC/C=C/c1cccc(CCO)c1 (gas phase, atoms numbered as in the SMILES, hydrogens last, machine-learned potential, ±0.1 kcal/mol)

conformer,shape,relative energy (kcal/mol)
1,H14-N1-C2-C3 -67°; N1-C2-C3-C4 125°; C3-C4-C5-C6 174°; C8-C9-C10-C11 82°; C9-C10-C11-O12 63°,0.00
2,H14-N1-C2-C3 -66°; N1-C2-C3-C4 123°; C3-C4-C5-C6 -1°; C8-C9-C10-C11 84°; C9-C10-C11-O12 62°,0.03
3,H14-N1-C2-C3 53°; N1-C2-C3-C4 -117°; C3-C4-C5-C6 164°; C8-C9-C10-C11 -87°; C9-C10-C11-O12 -63°,0.06
4,H14-N1-C2-C3 176°; N1-C2-C3-C4 125°; C3-C4-C5-C6 -7°; C8-C9-C10-C11 94°; C9-C10-C11-O12 -63°,0.06
5,H14-N1-C2-C3 65°; N1-C2-C3-C4 117°; C3-C4-C5-C6 -11°; C8-C9-C10-C11 85°; C9-C10-C11-O12 63°,0.19